# Electron affinities of radicals (computed, isolated molecules, 298.15 K, from a machine-learned potential, ±0.018 eV)

radical: anion, electron affinity (eV)
- [CH2]C(=O)N=CS: [CH2-]C(=O)N=CS, 2.233
- CC(=O)N=C[S]: CC(=O)N=C[S-], 2.873